Vibrations of CP(C)CC(=O)/C=C/c1ccccc1, C12H15OP, calculated (isolated molecules, harmonic)

Frequencies (harmonic, cm-1): 18, 22, 46, 83, 94, 134, 168, 189, 214, 236, 248, 254, 276, 302, 342, 407, 477, 488, 543, 589, 627, 668, 689, 701, 727, 741, 781, 786, 838, 843, 853, 876, 915, 926, 933, 956, 972, 989, 1005, 1017, 1019, 1049, 1086, 1102, 1174, 1198, 1200, 1224, 1232, 1312, 1322, 1334, 1337, 1350, 1363, 1453, 1463, 1466, 1477, 1480, 1484, 1532, 1625, 1649, 1659, 1729, 3028, 3033, 3058, 3118, 3120, 3122, 3123, 3129, 3154, 3177, 3179, 3185, 3193, 3201, 3210
Zero-point energy: 149.1 kcal/mol
Entropy at 298.15 K (vibrations below 60 cm^-1 counted as 60): 511.9 J/(mol K)
Rotational constants (GHz): 1.493, 0.243, 0.227